**Reaction enthalpies from bond strengths (calculated, gas phase, 298.15 K, bond dissociation enthalpies in kcal/mol, from a machine-learned potential, ±0.6 kcal/mol)**

COC(=O)c1ccc2ccc(F)nc2c1 + O (water) -> O=C(O)c1ccc2ccc(F)nc2c1 + CO (methanol): ΔH 5.1 kcal/mol
  broken: C-O in COC(=O)c1ccc2ccc(F)nc2c1 100.9, O-H in O (water) 118.6
  formed: C-O in O=C(O)c1ccc2ccc(F)nc2c1 109.7, O-H in CO (methanol) 104.7

CC(=O)NCC(=O)N(C)CC(=O)O + F (hydrogen fluoride) -> CC(=O)NCC(=O)N(C)CF + O=CO (formic acid): ΔH 14.3 kcal/mol
  broken: C-C in CC(=O)NCC(=O)N(C)CC(=O)O 84.5, F-H in F (hydrogen fluoride) 136.3
  formed: C-F in CC(=O)NCC(=O)N(C)CF 108.1, C-H in O=CO (formic acid) 98.4